# Calculated conformers (gas phase, atoms numbered as in the SMILES, hydrogens last, ±0.1 kcal/mol)

## C[C@@H]1CC[C@@H](c2ccccc2)CC1

| conformer | shape | relative energy (kcal/mol) |
| --- | --- | --- |
| 1 | C4-C5-C6-C7 61°; C1 on C2 equatorial; C6 on C5 equatorial | 0.00 |
| 2 | C4-C5-C6-C7 67° | 7.21 |
| 3 | C4-C5-C6-C7 59° | 7.82 |

## FC(F)/C=C/C=C\c1ccccc1

| conformer | shape | relative energy (kcal/mol) |
| --- | --- | --- |
| 1 | F1-C2-C4-C5 123°; C4-C5-C6-C7 -175°; C6-C7-C8-C9 -140° | 0.00 |
| 2 | F1-C2-C4-C5 8°; C4-C5-C6-C7 175°; C6-C7-C8-C9 142° | 0.67 |
| 3 | F1-C2-C4-C5 -117°; C4-C5-C6-C7 -38°; C6-C7-C8-C9 -42° | 3.93 |

## FC(F)/C=C\C=C/c1ccccc1

| conformer | shape | relative energy (kcal/mol) |
| --- | --- | --- |
| 1 | F1-C2-C4-C5 125°; C4-C5-C6-C7 170°; C6-C7-C8-C9 -41° | 0.00 |
| 2 | F1-C2-C4-C5 -130°; C4-C5-C6-C7 170°; C6-C7-C8-C9 -40° | 0.01 |
| 3 | F1-C2-C4-C5 -122°; C4-C5-C6-C7 56°; C6-C7-C8-C9 -142° | 2.53 |
| 4 | F1-C2-C4-C5 -160°; C4-C5-C6-C7 -50°; C6-C7-C8-C9 132° | 3.76 |

## FC(F)/C=C\C=C\c1ccccc1

| conformer | shape | relative energy (kcal/mol) |
| --- | --- | --- |
| 1 | F1-C2-C4-C5 124°; C4-C5-C6-C7 -180°; C6-C7-C8-C9 -177° | 0.00 |
| 2 | F1-C2-C4-C5 146°; C4-C5-C6-C7 38°; C6-C7-C8-C9 -166° | 1.86 |

## COc1ccc(C(=O)CCC(=O)CCO)cc1

| conformer | shape | relative energy (kcal/mol) |
| --- | --- | --- |
| 1 | C1-O2-C3-C4 0°; C5-C6-C7-O8 179°; C6-C7-C9-C10 176°; C7-C9-C10-C11 -68°; C9-C10-C11-O12 -22°; hydrogen bond O15-H···O8 1.91 Å | 0.00 |
| 2 | C1-O2-C3-C4 -180°; C5-C6-C7-O8 0°; C6-C7-C9-C10 -179°; C7-C9-C10-C11 -64°; C9-C10-C11-O12 -38°; hydrogen bond O15-H···O12 2.17 Å | 0.95 |
| 3 | C1-O2-C3-C4 180°; C5-C6-C7-O8 -1°; C6-C7-C9-C10 179°; C7-C9-C10-C11 176°; C9-C10-C11-O12 -6°; hydrogen bond O15-H···O12 2.13 Å | 2.35 |
| 4 | C1-O2-C3-C4 0°; C5-C6-C7-O8 0°; C6-C7-C9-C10 -180°; C7-C9-C10-C11 180°; C9-C10-C11-O12 1°; hydrogen bond O15-H···O12 2.15 Å | 2.41 |
| 5 | C1-O2-C3-C4 0°; C5-C6-C7-O8 -1°; C6-C7-C9-C10 -172°; C7-C9-C10-C11 -61°; C9-C10-C11-O12 152°; hydrogen bond O15-H···O12 2.14 Å | 3.79 |

## C=CC[C@H](O)c1ccc(N)cc1

| conformer | shape | relative energy (kcal/mol) |
| --- | --- | --- |
| 1 | C1-C2-C3-C4 105°; C2-C3-C4-O5 -61°; C3-C4-O5-H19 44°; C3-C4-C6-C7 -91°; C8-C9-N10-H22 -155° | 0.00 |
| 2 | C1-C2-C3-C4 -121°; C2-C3-C4-O5 -61°; C3-C4-O5-H19 -174°; C3-C4-C6-C7 -106°; C8-C9-N10-H22 156° | 0.31 |
| 3 | C1-C2-C3-C4 -107°; C2-C3-C4-O5 62°; C3-C4-O5-H19 -42°; C3-C4-C6-C7 -64°; C8-C9-N10-H22 -156° | 0.45 |
| 4 | C1-C2-C3-C4 -115°; C2-C3-C4-O5 -172°; C3-C4-O5-H19 -171°; C3-C4-C6-C7 69°; C8-C9-N10-H22 -157° | 0.53 |
| 5 | C1-C2-C3-C4 123°; C2-C3-C4-O5 -62°; C3-C4-O5-H19 -173°; C3-C4-C6-C7 -105°; C8-C9-N10-H22 27° | 1.19 |